**Calculated bond dissociation enthalpies (isolated molecules, 298.15 K, some bonds left out, ±0.02 eV)**

O=C(O)CNc1ccc([N+](=O)[O-])cc1

| bond | radicals formed | bond dissociation enthalpy (eV) |
| --- | --- | --- |
| C-H | O=C(O)CNc1c[c]c([N+](=O)[O-])cc1 + [H] | 5.004 |
| C-H | O=C(O)CNc1[c]cc([N+](=O)[O-])cc1 + [H] | 4.953 |
| C-O | O=[C]CNc1ccc([N+](=O)[O-])cc1 + [OH] | 4.793 |
| C-N | [NH]CC(=O)O + O=[N+]([O-])c1cc[c]cc1 | 4.489 |
| N-H | O=C(O)C[N]c1ccc([N+](=O)[O-])cc1 + [H] | 4.069 |
| C-C | O=[C]O + [CH2]Nc1ccc([N+](=O)[O-])cc1 | 3.630 |
| C-H | O=C(O)[CH]Nc1ccc([N+](=O)[O-])cc1 + [H] | 3.475 |
| C-N | O=C(O)CNc1cc[c]cc1 + O=[N+][O-] | 3.330 |
| C-N | [CH2]C(=O)O + [NH]c1ccc([N+](=O)[O-])cc1 | 3.127 |

O=C(O)CNc1ccccc1

| bond | radicals formed | bond dissociation enthalpy (eV) |
| --- | --- | --- |
| C-H | O=C(O)CNc1cc[c]cc1 + [H] | 4.933 |
| C-H | O=C(O)CNc1[c]cccc1 + [H] | 4.887 |
| C-H | O=C(O)CNc1c[c]ccc1 + [H] | 4.873 |
| C-O | O=[C]CNc1ccccc1 + [OH] | 4.801 |
| C-N | [NH]CC(=O)O + [c]1ccccc1 | 4.365 |
| N-H | O=C(O)C[N]c1ccccc1 + [H] | 3.812 |
| C-C | O=[C]O + [CH2]Nc1ccccc1 | 3.631 |
| C-H | O=C(O)[CH]Nc1ccccc1 + [H] | 3.395 |
| C-N | [CH2]C(=O)O + [NH]c1ccccc1 | 2.999 |

O=C(O)CNc1cccs1

| bond | radicals formed | bond dissociation enthalpy (eV) |
| --- | --- | --- |
| C-H | O=C(O)CNc1cc[c]s1 + [H] | 5.118 |
| C-H | O=C(O)CNc1[c]ccs1 + [H] | 5.032 |
| C-H | O=C(O)CNc1c[c]cs1 + [H] | 4.984 |
| C-O | O=[C]CNc1cccs1 + [OH] | 4.768 |
| C-N | [NH]CC(=O)O + [c]1cccs1 | 4.429 |
| C-C | O=[C]O + [CH2]Nc1cccs1 | 3.634 |
| N-H | O=C(O)C[N]c1cccs1 + [H] | 3.516 |
| C-H | O=C(O)[CH]Nc1cccs1 + [H] | 3.397 |
| C-N | [CH2]C(=O)O + [NH]c1cccs1 | 2.599 |

O=C(O)CNc1ccncc1

| bond | radicals formed | bond dissociation enthalpy (eV) |
| --- | --- | --- |
| C-H | O=C(O)CNc1[c]cncc1 + [H] | 4.912 |
| C-O | O=[C]CNc1ccncc1 + [OH] | 4.786 |
| C-H | O=C(O)CNc1c[c]ncc1 + [H] | 4.638 |
| C-N | [NH]CC(=O)O + [c]1ccncc1 | 4.453 |
| N-H | O=C(O)C[N]c1ccncc1 + [H] | 4.160 |
| C-C | O=[C]O + [CH2]Nc1ccncc1 | 3.646 |
| C-H | O=C(O)[CH]Nc1ccncc1 + [H] | 3.470 |
| C-N | [CH2]C(=O)O + [NH]c1ccncc1 | 3.218 |